# Reaction energies (computed, gas phase, 298.15 K, machine-learned potential, ±2 kJ/mol)

{"reaction": "[N-]=[N+]=CCC(=O)O + chlorine, ClCl = [N-]=[N+]=CC(Cl)C(=O)O + hydrogen chloride, Cl", "type": "chlorination of a saturated carbon", "heat_of_reaction_kj_per_mol": -110.1}
{"reaction": "[N-]=[N+]=CCC(=O)O + methylamine, CN = CNC(=O)CC=[N+]=[N-] + water, O", "type": "condensation of the acid with methylamine", "heat_of_reaction_kj_per_mol": -26.6}